Relaxed molecules: calculated positions (Å); atoms in the order of the SMILES, hydrogens last

atom x y z
N1 3.638 -1.639 -1.180
C2 2.342 -2.125 -0.671
C3 1.344 -1.007 -0.574
C4 1.253 -0.015 -1.474
O5 2.080 0.109 -2.544
C6 0.241 1.093 -1.447
C7 -0.755 1.019 -0.327
C8 -0.518 1.652 0.891
C9 -1.422 1.563 1.941
C10 -2.599 0.827 1.799
N11 -3.545 0.788 2.830
C12 -2.846 0.191 0.583
C13 -1.933 0.287 -0.460
H14 4.272 -2.410 -1.337
H15 4.067 -1.030 -0.494
H16 1.994 -2.885 -1.376
H17 2.434 -2.615 0.302
H18 0.636 -1.020 0.239
H19 2.823 -0.511 -2.392
H20 0.788 2.038 -1.406
H21 -0.272 1.084 -2.412
H22 0.391 2.226 1.021
H23 -1.221 2.074 2.874
H24 -3.154 0.924 3.747
H25 -4.136 -0.027 2.810
H26 -3.759 -0.376 0.451
H27 -2.142 -0.218 -1.394

Bonds of each atom but hydrogen, with their lengths:
N1: C2 1.475, H14 1.010, H15 1.013
C2: N1 1.475, C3 1.502, H16 1.093, H17 1.093
C3: C2 1.502, C4 1.343, H18 1.078
C4: C3 1.343, O5 1.358, C6 1.501
O5: C4 1.358, H19 0.980
C6: C4 1.501, C7 1.501, H20 1.093, H21 1.093
C7: C6 1.501, C8 1.393, C13 1.393
C8: C7 1.393, C9 1.388, H22 1.083
C9: C8 1.388, C10 1.395, H23 1.083
C10: C9 1.395, N11 1.400, C12 1.394
N11: C10 1.400, H24 1.006, H25 1.007
C12: C10 1.394, C13 1.389, H26 1.083
C13: C7 1.393, C12 1.389, H27 1.082

Double bond: C3=C4
Aromatic bonds: C7:C8, C7:C13, C8:C9, C9:C10, C10:C12, C12:C13

SMILES: NC/C=C(\O)Cc1ccc(N)cc1


atom x y z
C1 -2.723 0.140 1.159
C2 -1.675 -0.695 0.491
O3 -1.381 -1.823 0.799
O4 -1.096 -0.015 -0.514
C5 -0.073 -0.699 -1.253
C6 1.307 -0.381 -0.706
N7 1.426 -0.764 0.696
C8 1.580 1.108 -0.927
N9 1.715 1.837 0.199
O10 1.668 1.557 -2.055
H11 -2.258 1.032 1.577
H12 -3.457 0.465 0.425
H13 -3.200 -0.435 1.943
H14 -0.143 -0.325 -2.270
H15 -0.262 -1.769 -1.223
H16 2.011 -0.902 -1.363
H17 0.859 -1.578 0.898
H18 2.385 -0.981 0.929
H19 1.808 2.832 0.119
H20 1.512 1.394 1.078

Bonds of each atom but hydrogen, with their lengths:
C1: C2 1.497, H11 1.089, H12 1.088, H13 1.083
C2: C1 1.497, O3 1.206, O4 1.344
O3: C2 1.206
O4: C2 1.344, C5 1.435
C5: O4 1.435, C6 1.518, H14 1.086, H15 1.087
C6: C5 1.518, N7 1.458, C8 1.530, H16 1.095
N7: C6 1.458, H17 1.012, H18 1.010
C8: C6 1.530, N9 1.348, O10 1.217
N9: C8 1.348, H19 1.003, H20 1.005
O10: C8 1.217

Double bonds: C2=O3, C8=O10

SMILES: CC(=O)OC[C@H](N)C(N)=O


atom x y z
C1 2.172 -1.453 -1.719
C2 1.386 -1.774 -0.487
O3 1.767 -1.670 0.651
O4 0.151 -2.217 -0.816
N5 -0.678 -2.521 0.325
C6 -1.717 -1.488 0.369
C7 -1.200 -0.073 0.430
C8 -1.196 0.725 -0.711
C9 -0.673 2.011 -0.678
C10 -0.142 2.506 0.514
C11 0.399 3.834 0.556
N12 0.837 4.906 0.589
C13 -0.141 1.715 1.665
C14 -0.668 0.435 1.615
H15 3.199 -1.246 -1.439
H16 2.127 -2.282 -2.420
H17 1.739 -0.578 -2.200
H18 -0.042 -2.380 1.112
H19 -2.307 -1.722 1.256
H20 -2.353 -1.622 -0.503
H21 -1.603 0.336 -1.635
H22 -0.670 2.631 -1.563
H23 0.271 2.107 2.583
H24 -0.656 -0.180 2.505

Bonds of each atom but hydrogen, with their lengths:
C1: C2 1.496, H15 1.084, H16 1.087, H17 1.088
C2: C1 1.496, O3 1.205, O4 1.353
O3: C2 1.205
O4: C2 1.353, N5 1.443
N5: O4 1.443, C6 1.466, H18 1.022
C6: N5 1.466, C7 1.508, H19 1.091, H20 1.088
C7: C6 1.508, C8 1.392, C14 1.395
C8: C7 1.392, C9 1.389, H21 1.082
C9: C8 1.389, C10 1.396, H22 1.081
C10: C9 1.396, C11 1.435, C13 1.397
C11: C10 1.435, N12 1.158
N12: C11 1.158
C13: C10 1.397, C14 1.385, H23 1.080
C14: C7 1.395, C13 1.385, H24 1.082

Double bond: C2=O3
Triple bond: C11#N12
Aromatic bonds: C7:C8, C7:C14, C8:C9, C9:C10, C10:C13, C13:C14

SMILES: CC(=O)ONCc1ccc(C#N)cc1


atom x y z
C1 -2.271 1.179 -2.290
O2 -1.156 0.439 -1.832
C3 -0.932 0.610 -0.447
C4 0.280 -0.245 -0.116
O5 1.388 0.210 -0.853
O6 -0.009 -1.593 -0.399
C7 0.645 -0.160 1.351
C8 1.867 -1.025 1.661
C9 2.222 -0.942 3.076
N10 2.478 -0.859 4.200
H11 -2.369 0.991 -3.355
H12 -2.123 2.247 -2.120
H13 -3.183 0.859 -1.780
H14 -0.728 1.659 -0.218
H15 -1.799 0.271 0.127
H16 1.090 0.350 -1.758
H17 -0.428 -1.618 -1.265
H18 -0.205 -0.493 1.944
H19 0.853 0.880 1.601
H20 1.663 -2.063 1.408
H21 2.716 -0.698 1.064

Bonds of each atom but hydrogen, with their lengths:
C1: O2 1.414, H11 1.086, H12 1.092, H13 1.093
O2: C1 1.414, C3 1.413
C3: O2 1.413, C4 1.520, H14 1.093, H15 1.094
C4: C3 1.520, O5 1.406, O6 1.407, C7 1.514
O5: C4 1.406, H16 0.963
O6: C4 1.407, H17 0.962
C7: C4 1.514, C8 1.529, H18 1.089, H19 1.090
C8: C7 1.529, C9 1.461, H20 1.088, H21 1.088
C9: C8 1.461, N10 1.156
N10: C9 1.156

Triple bond: C9#N10

SMILES: COCC(O)(O)CCC#N